Bond lengths and angles of CN(C)[C@H]1CCN(S(C)(=O)=O)C1 (computed, gas phase, atoms numbered as in the SMILES, hydrogens last)

| bond | length (Å) |
| --- | --- |
| C1-N2 | 1.455 |
| N2-C3 | 1.454 |
| N2-C4 | 1.452 |
| C4-C5 | 1.528 |
| C5-C6 | 1.523 |
| C6-N7 | 1.474 |
| N7-S8 | 1.618 |
| S8-C9 | 1.770 |
| S8=O10 | 1.427 |
| S8=O11 | 1.427 |
| N7-C12 | 1.466 |
| C12-C4 | 1.529 |
| C1-H13 | 1.087 |
| C1-H14 | 1.088 |
| C1-H15 | 1.101 |
| C3-H16 | 1.101 |
| C3-H17 | 1.088 |
| C3-H18 | 1.087 |
| C4-H19 | 1.105 |
| C5-H20 | 1.087 |
| C5-H21 | 1.092 |
| C6-H22 | 1.089 |
| C6-H23 | 1.089 |
| C9-H24 | 1.087 |
| C9-H25 | 1.087 |
| C9-H26 | 1.087 |
| C12-H27 | 1.096 |
| C12-H28 | 1.086 |

| angle | value (degrees) |
| --- | --- |
| C1-N2-C3 | 109.3 |
| C1-N2-C4 | 110.7 |
| C3-N2-C4 | 110.9 |
| N2-C4-C5 | 113.5 |
| N2-C4-C12 | 112.0 |
| C5-C4-C12 | 102.5 |
| C4-C5-C6 | 103.7 |
| C5-C6-N7 | 103.5 |
| C6-N7-S8 | 120.1 |
| C6-N7-C12 | 111.8 |
| S8-N7-C12 | 119.6 |
| N7-S8-C9 | 106.0 |
| N7-S8-O10 | 107.1 |
| N7-S8-O11 | 106.9 |